Electron affinities of radicals, calculated (gas phase, 298.15 K, from a machine-learned potential, ±0.5 kcal/mol)

radical,anion,electron affinity (kcal/mol)
CP(C)C(O)(O)Cc1ccc([NH])cc1,CP(C)C(O)(O)Cc1ccc([NH-])cc1,43.2
CP(C)CC(O)(O)[CH]C(=O)O,CP(C)CC(O)(O)[CH-]C(=O)O,57.9
CP(C)CC([O])O,CP(C)CC([O-])O,61.2
[CH2]S(=O)(=O)C(O)(O)Cc1ccc(Cl)cc1,[CH2-]S(=O)(=O)C(O)(O)Cc1ccc(Cl)cc1,69.7
CP(C)CC(O)(O)CC([O])=O,CP(C)CC(O)(O)CC(=O)[O-],95.2